Relaxed molecules: calculated positions (Å); atoms in the order of the SMILES, hydrogens last

C=CC/C(=N\O)c1cccs1:

atom x y z
C1 -0.84 -0.06 -2.81
C2 -1.36 -0.49 -1.66
C3 -0.61 -1.30 -0.65
C4 -0.58 -0.61 0.69
N5 -1.50 -0.74 1.58
O6 -2.52 -1.59 1.16
C7 0.53 0.27 1.03
C8 1.53 0.70 0.20
C9 2.44 1.58 0.85
C10 2.11 1.80 2.16
S11 0.69 0.95 2.61
H12 -1.41 0.52 -3.51
H13 0.19 -0.29 -3.08
H14 -2.39 -0.24 -1.41
H15 -1.10 -2.27 -0.51
H16 0.41 -1.48 -0.99
H17 -3.11 -1.60 1.91
H18 1.61 0.41 -0.83
H19 3.30 2.02 0.37
H20 2.62 2.41 2.88

COP(=O)(OC)[C@@H]1CCC[C@H](C(F)(F)F)C1:

atom x y z
C1 2.59 -0.39 3.32
O2 2.14 -0.36 1.96
P3 0.59 -0.24 1.69
O4 -0.12 0.80 2.44
O5 0.06 -1.70 1.99
C6 -1.23 -1.91 2.59
C7 0.56 -0.06 -0.10
C8 1.16 1.29 -0.52
C9 1.08 1.47 -2.03
C10 -0.35 1.34 -2.52
C11 -0.94 0.00 -2.12
C12 -2.35 -0.16 -2.62
F13 -3.18 0.76 -2.11
F14 -2.41 -0.05 -3.95
F15 -2.86 -1.36 -2.30
C16 -0.88 -0.20 -0.60
H17 2.16 0.44 3.87
H18 2.30 -1.33 3.78
H19 3.67 -0.31 3.28
H20 -1.92 -2.26 1.83
H21 -1.59 -1.00 3.04
H22 -1.11 -2.68 3.35
H23 1.16 -0.87 -0.50
H24 2.20 1.35 -0.18
H25 0.61 2.09 -0.02
H26 1.48 2.44 -2.31
H27 1.70 0.71 -2.52
H28 -0.96 2.14 -2.09
H29 -0.39 1.46 -3.61
H30 -0.37 -0.80 -2.60
H31 -1.51 0.56 -0.12
H32 -1.28 -1.17 -0.34

C#CCC/C(=N/CO)OC:

atom x y z
C1 -3.69 -2.10 0.94
C2 -2.54 -1.76 0.99
C3 -1.14 -1.32 1.02
C4 -0.86 -0.28 -0.06
C5 0.57 0.17 -0.05
N6 1.41 -0.30 0.77
C7 2.78 0.19 0.70
O8 2.91 1.57 0.90
O9 0.94 1.11 -0.97
C10 0.00 1.58 -1.93
H11 -4.71 -2.41 0.90
H12 -0.48 -2.18 0.89
H13 -0.90 -0.91 2.00
H14 -1.52 0.58 0.09
H15 -1.11 -0.70 -1.04
H16 3.34 -0.28 1.49
H17 3.20 -0.11 -0.27
H18 2.46 2.00 0.17
H19 0.54 2.31 -2.53
H20 -0.84 2.07 -1.45
H21 -0.35 0.78 -2.56

CP(C)C[C@@](O)(C#N)OC(F)(F)F:

atom x y z
C1 2.47 1.80 -0.32
P2 1.51 0.24 -0.31
C3 1.82 -0.28 1.42
C4 -0.17 1.00 -0.13
C5 -1.32 0.06 -0.45
O6 -2.50 0.73 -0.20
C7 -1.26 -0.37 -1.88
N8 -1.27 -0.64 -3.00
O9 -1.15 -1.06 0.43
C10 -1.82 -2.21 0.20
F11 -3.07 -1.99 -0.24
F12 -1.23 -2.97 -0.71
F13 -1.89 -2.88 1.33
H14 2.20 2.45 0.52
H15 2.30 2.33 -1.25
H16 3.53 1.57 -0.25
H17 1.19 -1.13 1.67
H18 1.63 0.53 2.13
H19 2.86 -0.59 1.51
H20 -0.34 1.37 0.88
H21 -0.24 1.84 -0.82
H22 -3.24 0.20 -0.50

Cc1ccc(/C(=C/CO)C2CC2)cc1:

atom x y z
C1 -4.07 0.11 2.40
C2 -2.74 0.07 1.70
C3 -1.98 1.22 1.53
C4 -0.74 1.18 0.91
C5 -0.22 -0.02 0.43
C6 1.12 -0.08 -0.21
C7 2.11 0.72 0.22
C8 3.50 0.75 -0.33
O9 3.88 2.08 -0.70
C10 1.32 -1.09 -1.30
C11 1.63 -0.63 -2.70
C12 0.30 -1.24 -2.39
C13 -0.99 -1.17 0.57
C14 -2.23 -1.13 1.20
H15 -3.94 -0.04 3.48
H16 -4.56 1.07 2.26
H17 -4.73 -0.67 2.04
H18 -2.37 2.17 1.89
H19 -0.18 2.10 0.77
H20 1.93 1.39 1.04
H21 4.22 0.46 0.44
H22 3.61 0.07 -1.17
H23 3.23 2.40 -1.32
H24 1.82 -2.00 -0.99
H25 1.67 0.43 -2.88
H26 2.34 -1.21 -3.28
H27 0.09 -2.23 -2.75
H28 -0.56 -0.58 -2.35
H29 -0.62 -2.11 0.19
H30 -2.80 -2.04 1.31

COC[C@@H](CO)CP(C)C:

atom x y z
C1 -1.76 0.30 -3.06
O2 -0.86 -0.28 -2.13
C3 -1.44 -0.38 -0.84
C4 -0.41 -0.96 0.12
C5 0.05 -2.34 -0.33
O6 0.92 -2.31 -1.45
C7 0.77 -0.02 0.34
P8 0.34 1.50 1.29
C9 0.34 0.80 2.99
C10 1.99 2.29 1.31
H11 -2.66 -0.31 -3.16
H12 -1.24 0.35 -4.02
H13 -2.04 1.30 -2.74
H14 -1.76 0.61 -0.51
H15 -2.32 -1.03 -0.89
H16 -0.94 -1.11 1.07
H17 0.61 -2.82 0.47
H18 -0.82 -2.97 -0.54
H19 0.50 -1.74 -2.10
H20 1.17 0.29 -0.63
H21 1.58 -0.55 0.86
H22 1.26 0.25 3.19
H23 0.24 1.60 3.72
H24 -0.51 0.12 3.12
H25 2.77 1.59 1.62
H26 1.98 3.14 2.00
H27 2.23 2.67 0.32